**Proton affinities (calculated, isolated molecules, 298.15 K, machine-learned potential, ±0.5 kcal/mol)**

CC(=O)CNS(=O)(=O)CS(C)(=O)=O

ion formed: atom, proton affinity (kcal/mol)
CC(=[OH+])CNS(=O)(=O)CS(C)(=O)=O: O, 205.2
CC(=O)CNS(=O)(=O)CS(C)(=O)=[OH+]: O, 203.8

CC(=O)CNS(C)(=O)=O

CC(=O)CNS(C)(=O)=[OH+]: O, 202.9
CC(=[OH+])CNS(C)(=O)=O: O, 202.2